Calculated positions (Å), a relaxed molecule. Atoms in no particular order

atom x y z
H1 -1.361 0.406 -2.041
H2 -2.066 -1.116 0.467
H3 0.301 5.113 0.626
C4 -0.350 -0.002 -2.006
C5 0.683 3.123 0.720
H6 0.278 0.715 -1.479
C7 -1.365 -2.859 -2.215
H8 -0.982 -2.922 -3.234
C9 -1.103 -1.633 0.530
H10 1.839 -2.453 -2.086
O11 -1.061 -1.110 2.837
H12 -0.611 -0.617 3.526
H13 2.172 0.128 1.272
H14 -1.437 3.460 0.824
C15 1.419 -2.325 -1.087
C16 -0.948 1.414 1.233
H17 -1.328 -2.661 0.833
C18 -0.288 -0.989 1.639
H19 2.066 -1.634 -0.545
C20 1.375 0.854 1.171
H21 -1.980 1.127 1.389
H22 -2.403 -2.526 -2.272
H23 2.724 2.459 0.704
Si24 -0.336 -1.682 -1.188
H25 0.651 -1.542 1.761
H26 1.459 -3.291 -0.582
C27 0.056 0.451 1.354
H28 -1.361 -3.865 -1.793
H29 1.916 4.729 0.571
C30 1.691 2.170 0.851
C31 -0.645 2.729 0.920
N32 0.983 4.432 0.337
H33 0.012 -0.080 -3.034

Bonds of each atom but hydrogen, with their lengths:
C4: H1 1.091, H6 1.089, Si24 1.869, H33 1.093
C5: C30 1.393, C31 1.400, N32 1.396
C7: H8 1.090, H22 1.092, Si24 1.871, H28 1.091
C9: H2 1.095, H17 1.095, C18 1.519, Si24 1.882
O11: H12 0.959, C18 1.431
C15: H10 1.091, H19 1.091, Si24 1.872, H26 1.091
C16: H21 1.082, C27 1.396, C31 1.385
C18: C9 1.519, O11 1.431, H25 1.097, C27 1.508
C20: H13 1.083, C27 1.391, C30 1.391
Si24: C4 1.869, C7 1.871, C9 1.882, C15 1.872
C27: C16 1.396, C18 1.508, C20 1.391
C30: C5 1.393, C20 1.391, H23 1.083
C31: C5 1.400, H14 1.082, C16 1.385
N32: H3 1.006, C5 1.396, H29 1.007

Aromatic bonds: C5:C30, C5:C31, C16:C27, C16:C31, C20:C27, C20:C30

SMILES: C[Si](C)(C)C[C@H](O)c1ccc(N)cc1

Atoms in the order of the SMILES: C7, Si24, C15, C4, C9, C18, O11, C27, C20, C30, C5, N32, C31, C16